# Computed reaction thermochemistry (isolated molecules, 298.15 K, machine-learned potential, ±0.6 kcal/mol)

| reaction | ΔH (kcal/mol) | ΔG (kcal/mol) |
| --- | --- | --- |
| CCC1CCCCC1S + C (methane) → CC (ethane) + CC1CCCCC1S | 1.8 | 1.1 |
| COC1CCCCC1C + ClCl (chlorine) → COC1C(C)CCCC1Cl + Cl (hydrogen chloride) | -31.0 | -30.2 |
| COC1CCCCC1O + ClCl (chlorine) → OC1CCCCC1OCCl + Cl (hydrogen chloride) | -32.3 | -31.5 |
| CSC1CCCCC1C + ClCl (chlorine) → CSC1(Cl)CCCCC1C + Cl (hydrogen chloride) | -31.8 | -30.4 |
| CSC1CCCCC1N + ClCl (chlorine) → CSC1(Cl)CCCCC1N + Cl (hydrogen chloride) | -30.7 | -29.4 |
| CSC1CCCCC1O + OO (hydrogen peroxide) → CS(=O)C1CCCCC1O + O (water) | -51.3 | -49.6 |
| CSC1CCCCC1S + ClCl (chlorine) → CSC1CCC(Cl)CC1S + Cl (hydrogen chloride) | -31.9 | -31.4 |
| FC1CCCCC1Br → FC1=CCCCC1 + Br (hydrogen bromide) | 16.8 | 5.5 |
| FC1CCCCC1Cl → FC1C=CCCC1 + Cl (hydrogen chloride) | 15.7 | 4.6 |
| FC1CCCCC1F + ClCl (chlorine) → FC1CCC(Cl)CC1F + Cl (hydrogen chloride) | -31.2 | -31.1 |
| FC1CCCCC1S + ClCl (chlorine) → FC1CCCCC1(S)Cl + Cl (hydrogen chloride) | -28.4 | -27.3 |
| N#CC1CCCCC1F + ClCl (chlorine) → N#CC1CCCCC1(F)Cl + Cl (hydrogen chloride) | -31.0 | -30.0 |